A relaxed molecule: computed positions (Å); atoms in the order of the SMILES, hydrogens last

16
C7H5F2NO
C 1.849 -1.461 1.828
C 0.930 -0.499 1.659
C 0.333 -0.253 0.369
C -0.598 0.701 0.125
C -1.062 1.554 1.181
N -1.413 2.224 2.058
C -1.199 0.944 -1.204
O -2.027 1.806 -1.394
C -0.771 0.087 -2.398
F 0.562 0.206 -2.612
F -1.030 -1.221 -2.158
H 2.295 -1.647 2.793
H 2.166 -2.080 0.999
H 0.615 0.117 2.492
H 0.661 -0.878 -0.449
H -1.310 0.404 -3.287

Bonds of each atom but hydrogen, with their lengths:
C1: C2 1.341, H12 1.079, H13 1.082
C2: C1 1.341, C3 1.443, H14 1.083
C3: C2 1.443, C4 1.355, H15 1.080
C4: C3 1.355, C5 1.435, C7 1.479
C5: C4 1.435, N6 1.158
N6: C5 1.158
C7: C4 1.479, O8 1.210, C9 1.531
O8: C7 1.210
C9: C7 1.531, F10 1.355, F11 1.355, H16 1.087
F10: C9 1.355
F11: C9 1.355

Double bonds: C1=C2, C3=C4, C7=O8
Triple bond: C5#N6

SMILES: C=C/C=C(\C#N)C(=O)C(F)F